Calculated bond lengths and angles (isolated molecules, atoms numbered as in the SMILES, hydrogens last):

**CC(C)c1cc(C=O)[nH]n1**

bond,length (Å)
C1-C2,1.527
C2-C3,1.527
C2-C4,1.496
C4:C5,1.410
C5:C6,1.383
C6-C7,1.457
C7=O8,1.214
C6:N9,1.351
N9:N10,1.336
N10:C4,1.337

angle,value (degrees)
C1-C2-C3,110.8
C1-C2-C4,110.9
C3-C2-C4,110.9
C2-C4-C5,128.8
C2-C4-N10,120.6
C5-C4-N10,110.7
C4-C5-C6,104.9
C5-C6-C7,132.1
C5-C6-N9,106.3
C7-C6-N9,121.6
C6-C7-O8,122.9
C6-N9-N10,112.8
N9-N10-C4,105.3

**CC(C)c1cc(CN)n[nH]1**

bond,length (Å)
C1-C2,1.530
C2-C3,1.523
C2-C4,1.497
C4:C5,1.378
C5:C6,1.413
C6-C7,1.492
C7-N8,1.464
C6:N9,1.328
N9:N10,1.349
N10:C4,1.356

angle,value (degrees)
C1-C2-C3,110.6
C1-C2-C4,110.8
C3-C2-C4,110.9
C2-C4-C5,132.4
C2-C4-N10,122.0
C5-C4-N10,105.5
C4-C5-C6,105.2
C5-C6-C7,128.1
C5-C6-N9,111.5
C7-C6-N9,120.4
C6-C7-N8,110.1
C6-N9-N10,104.2
N9-N10-C4,113.6

**CC(C)c1cc(O)[nH]n1**

bond,length (Å)
C1-C2,1.527
C2-C3,1.527
C2-C4,1.496
C4:C5,1.420
C5:C6,1.374
C6-O7,1.350
C6:N8,1.342
N8:N9,1.359
N9:C4,1.325

angle,value (degrees)
C1-C2-C3,110.8
C1-C2-C4,111.2
C3-C2-C4,111.0
C2-C4-C5,127.9
C2-C4-N9,120.3
C5-C4-N9,111.8
C4-C5-C6,103.8
C5-C6-O7,134.0
C5-C6-N8,107.6
O7-C6-N8,118.4
C6-N8-N9,112.2
N8-N9-C4,104.5

**CC(C)c1cc(S(C)(=O)=O)n[nH]1**

bond,length (Å)
C1-C2,1.530
C2-C3,1.523
C2-C4,1.497
C4:C5,1.379
C5:C6,1.407
C6-S7,1.756
S7-C8,1.762
S7=O9,1.433
S7=O10,1.431
C6:N11,1.327
N11:N12,1.340
N12:C4,1.358

angle,value (degrees)
C1-C2-C3,110.8
C1-C2-C4,110.9
C3-C2-C4,110.7
C2-C4-C5,132.3
C2-C4-N12,122.1
C5-C4-N12,105.6
C4-C5-C6,104.2
C5-C6-S7,126.6
C5-C6-N11,112.8
S7-C6-N11,120.6
C6-S7-C8,102.8
C6-S7-O9,106.2
C6-S7-O10,109.3
C8-S7-O9,109.2